Conformers (calculated, isolated molecules, atoms numbered as in the SMILES, hydrogens last, from a machine-learned potential, ±0.4 kJ/mol)

CC(=O)N[C@H]1O[C@@H]1CF

| conformer | shape | relative energy (kJ/mol) |
| --- | --- | --- |
| 1 | C1-C2-N4-C5 -173°; C2-N4-C5-O6 121°; O6-C7-C8-F9 85° | 0.00 |
| 2 | C1-C2-N4-C5 11°; C2-N4-C5-O6 85°; O6-C7-C8-F9 -168° | 5.11 |
| 3 | C1-C2-N4-C5 10°; C2-N4-C5-O6 -147°; O6-C7-C8-F9 -162° | 13.28 |
| 4 | C1-C2-N4-C5 6°; C2-N4-C5-O6 -157°; O6-C7-C8-F9 82° | 16.43 |

CC(=O)N[C@H]1O[C@H]1Cc1ccccc1

| conformer | shape | relative energy (kJ/mol) |
| --- | --- | --- |
| 1 | C1-C2-N4-C5 -177°; C2-N4-C5-O6 119°; O6-C7-C8-C9 46°; C7-C8-C9-C10 -70° | 0.00 |
| 2 | C1-C2-N4-C5 -175°; C2-N4-C5-O6 178°; O6-C7-C8-C9 169°; C7-C8-C9-C10 -52° | 1.20 |
| 3 | C1-C2-N4-C5 -171°; C2-N4-C5-O6 158°; O6-C7-C8-C9 -79°; C7-C8-C9-C10 -122° | 6.51 |
| 4 | C1-C2-N4-C5 173°; C2-N4-C5-O6 105°; O6-C7-C8-C9 142°; C7-C8-C9-C10 -126° | 7.27 |
| 5 | C1-C2-N4-C5 176°; C2-N4-C5-O6 108°; O6-C7-C8-C9 136°; C7-C8-C9-C10 -140° | 7.76 |

CC(=O)N[C@H]1O[C@@H]1F

| conformer | shape | relative energy (kJ/mol) |
| --- | --- | --- |
| 1 | C1-C2-N4-C5 175°; C2-N4-C5-O6 -69° | 0.00 |
| 2 | C1-C2-N4-C5 11°; C2-N4-C5-O6 90° | 2.94 |
| 3 | C1-C2-N4-C5 8°; C2-N4-C5-O6 -130° | 14.04 |

CC(=O)N[C@H]1O[C@@H]1N

| conformer | shape | relative energy (kJ/mol) |
| --- | --- | --- |
| 1 | C1-C2-N4-C5 -174°; C2-N4-C5-O6 120°; O6-C7-N8-H15 -42° | 0.00 |
| 2 | C1-C2-N4-C5 11°; C2-N4-C5-O6 88°; O6-C7-N8-H15 -39° | 4.17 |
| 3 | C1-C2-N4-C5 2°; C2-N4-C5-O6 -154°; O6-C7-N8-H15 82° | 13.43 |
| 4 | C1-C2-N4-C5 177°; C2-N4-C5-O6 -124°; O6-C7-N8-H15 -137° | 15.71 |

CC(=O)N[C@H]1O[C@H]1O

| conformer | shape | relative energy (kJ/mol) |
| --- | --- | --- |
| 1 | C1-C2-N4-C5 168°; C2-N4-C5-O6 -59°; O6-C7-O8-H15 60°; hydrogen bond O8-H···O3 1.67 Å | 0.00 |
| 2 | C1-C2-N4-C5 -179°; C2-N4-C5-O6 115°; O6-C7-O8-H15 -83° | 0.02 |
| 3 | C1-C2-N4-C5 11°; C2-N4-C5-O6 91°; O6-C7-O8-H15 -82° | 6.97 |
| 4 | C1-C2-N4-C5 4°; C2-N4-C5-O6 83°; O6-C7-O8-H15 15° | 8.19 |

CC(=O)N[C@H]1O[C@H]1[N+](=O)[O-]

| conformer | shape | relative energy (kJ/mol) |
| --- | --- | --- |
| 1 | C1-C2-N4-C5 -174°; C2-N4-C5-O6 127°; O6-C7-N8-O9 26°; hydrogen bond N4-H···O9 2.13 Å | 0.00 |
| 2 | C1-C2-N4-C5 -173°; C2-N4-C5-O6 129°; O6-C7-N8-O9 26°; hydrogen bond N4-H···O9 2.13 Å | 0.13 |
| 3 | C1-C2-N4-C5 -176°; C2-N4-C5-O6 128°; O6-C7-N8-O9 -156°; hydrogen bond N4-H···O10 2.13 Å | 0.23 |